**Heats of reaction (calculated, gas phase, 298.15 K, ±0.019 to 0.04 eV)**

reaction: type | reaction enthalpy (eV) | ΔG (eV)
C=CCCSCc1ccc(C)cc1 + Cl (hydrogen chloride) -> Cc1ccc(CSCCC(C)Cl)cc1: addition of hydrogen chloride to the C=C bond | -0.790 | -0.297
C=CCCSCc1ccc(C)cc1 + OO (hydrogen peroxide) -> C=CCCS(=O)Cc1ccc(C)cc1 + O (water): oxidation of the sulfur atom with hydrogen peroxide | -2.263 | -2.202
C=CCCSCc1ccc(C)cc1 + O[N+](=O)[O-] (nitric acid) -> C=CCCSCc1ccc(C)cc1[N+](=O)[O-] + O (water): nitration of the aromatic ring with nitric acid | -1.228 | -1.138
C=CCCSCc1ccc(C)cc1 + O[N+](=O)[O-] (nitric acid) -> C=CCCSCc1ccc(C)c([N+](=O)[O-])c1 + O (water): nitration of the aromatic ring with nitric acid | -1.249 | -1.142
C=CCCSCc1ccc(C)cc1 + BrBr (bromine) -> Cc1ccc(CSCCC(Br)CBr)cc1: addition of bromine to the C=C bond | -1.347 | -0.799
C=CCCSCc1ccc(C)cc1 + Br (hydrogen bromide) -> Cc1ccc(CSCCCCBr)cc1: addition of hydrogen bromide to the C=C bond | -0.806 | -0.280
C=CCCSCc1ccc(C)cc1 + ClCl (chlorine) -> C=CCCSCc1ccc(C)cc1Cl + Cl (hydrogen chloride): chlorination of the aromatic ring | -1.270 | -1.236
C=CCCSCc1ccc(C)cc1 + C=CC=C (1,3-butadiene) -> Cc1ccc(CSCCC2CC=CCC2)cc1: Diels-Alder reaction with 1,3-butadiene | -1.713 | -1.036
C=CCSCC + [H][H] (hydrogen) -> CCCSCC: hydrogenation of the C=C bond | -1.254 | -0.888
C=CCSCC + O (water) -> CCSCCCO: addition of water to the C=C bond | -0.376 | 0.135
C=CCSCC + C (methane) -> C=CC (propene) + CCSC: exchange of groups with methane | 0.179 | 0.082
C=CCSCC + Br (hydrogen bromide) -> CCSCC(C)Br: addition of hydrogen bromide to the C=C bond | -0.804 | -0.331
C=CCSCC + ClCl (chlorine) -> C=CCSC(C)Cl + Cl (hydrogen chloride): chlorination of a saturated carbon | -1.342 | -1.304
C=CCSCC + OO (hydrogen peroxide) -> C=CCS(=O)CC + O (water): oxidation of the sulfur atom with hydrogen peroxide | -2.235 | -2.187
C=CCSCC + Cl (hydrogen chloride) -> CCSCCCCl: addition of hydrogen chloride to the C=C bond | -0.607 | -0.133
C=CCSCC + Cl (hydrogen chloride) -> CCSCC(C)Cl: addition of hydrogen chloride to the C=C bond | -0.718 | -0.268
C=CCSCC(=O)OC + [H][H] (hydrogen) -> CCCSCC(=O)OC: hydrogenation of the C=C bond | -1.236 | -0.865
C=CCSCC(=O)OC + OO (hydrogen peroxide) -> C=CCS(=O)CC(=O)OC + O (water): oxidation of the sulfur atom with hydrogen peroxide | -2.175 | -2.113
C=CCSCC(=O)OC + C=CC=C (1,3-butadiene) -> COC(=O)CSCC1CC=CCC1: Diels-Alder reaction with 1,3-butadiene | -1.673 | -1.020
C=CCSCC(=O)OC + Cl (hydrogen chloride) -> COC(=O)CSCC(C)Cl: addition of hydrogen chloride to the C=C bond | -0.674 | -0.206
C=CCSCC(=O)OC + ClCl (chlorine) -> C=CC(Cl)SCC(=O)OC + Cl (hydrogen chloride): chlorination of a saturated carbon | -1.167 | -1.148
C=CCSCC(=O)OC + Cl (hydrogen chloride) -> COC(=O)CSCCCCl: addition of hydrogen chloride to the C=C bond | -0.593 | -0.119
C=CCSCC(=O)OC + C (methane) -> C=CC (propene) + COC(=O)CSC: exchange of groups with methane | 0.204 | 0.090
C=CCSCC(=O)OC + Br (hydrogen bromide) -> COC(=O)CSCCCBr: addition of hydrogen bromide to the C=C bond | -0.646 | -0.174